Conformers, computed (gas phase, atoms numbered as in the SMILES, hydrogens last, from a machine-learned potential, ±0.4 kJ/mol)

**C1CC[C@@H]2CNCSC[C@@H]2C1**

conformer: shape | energy above the lowest (kJ/mol)
- 1: C5 on C4 axial; C9 on C10 equatorial | 0.00
- 2: C5 on C4 equatorial; C9 on C10 axial | 6.60
- 3: C5 on C4 equatorial; C9 on C10 axial | 9.38
- 4: differs in other angles | 20.48
- 5: differs in other angles | 25.98

**CP(C)(=O)/C=C/Br**

- 1: C1-P2-C5-C6 -125° | 0.00
- 2: C1-P2-C5-C6 -55° | 13.73

**COCC[C@H](F)OC(F)(F)F**

- 1: C1-O2-C3-C4 -176°; O2-C3-C4-C5 61°; C3-C4-C5-F6 -176°; C4-C5-O7-C8 -150°; C5-O7-C8-F9 67° | 0.00
- 2: C1-O2-C3-C4 179°; O2-C3-C4-C5 -60°; C3-C4-C5-F6 -61°; C4-C5-O7-C8 -153°; C5-O7-C8-F9 65° | 0.96
- 3: C1-O2-C3-C4 76°; O2-C3-C4-C5 60°; C3-C4-C5-F6 -173°; C4-C5-O7-C8 -153°; C5-O7-C8-F9 -175° | 8.05
- 4: C1-O2-C3-C4 179°; O2-C3-C4-C5 179°; C3-C4-C5-F6 60°; C4-C5-O7-C8 -154°; C5-O7-C8-F9 -177° | 8.20
- 5: C1-O2-C3-C4 -77°; O2-C3-C4-C5 -60°; C3-C4-C5-F6 -64°; C4-C5-O7-C8 -153°; C5-O7-C8-F9 65° | 8.21